# Computed enthalpies of homolysis (gas phase, 298.15 K, from a machine-learned potential, ±2 kJ/mol)

## CC=NCCC

{"bond": "C-H", "radicals_formed": "[CH2]CCN=CC + [H]", "enthalpy_of_homolysis_kj_per_mol": 426}
{"bond": "C-H", "radicals_formed": "C[CH]CN=CC + [H]", "enthalpy_of_homolysis_kj_per_mol": 418}
{"bond": "C-H", "radicals_formed": "C[C]=NCCC + [H]", "enthalpy_of_homolysis_kj_per_mol": 405}
{"bond": "C-H", "radicals_formed": "[CH2]C=NCCC + [H]", "enthalpy_of_homolysis_kj_per_mol": 381}
{"bond": "C-C", "radicals_formed": "[CH3] + [CH]=NCCC", "enthalpy_of_homolysis_kj_per_mol": 380}
{"bond": "C-C", "radicals_formed": "[CH2]CN=CC + [CH3]", "enthalpy_of_homolysis_kj_per_mol": 378}
{"bond": "C-H", "radicals_formed": "CC=N[CH]CC + [H]", "enthalpy_of_homolysis_kj_per_mol": 363}
{"bond": "C-C", "radicals_formed": "[CH2]N=CC + [CH2]C", "enthalpy_of_homolysis_kj_per_mol": 326}
{"bond": "C-N", "radicals_formed": "CC=[N] + [CH2]CC", "enthalpy_of_homolysis_kj_per_mol": 316}

## CC(C)(C)C(CO)NC(=O)c1ccccc1

{"bond": "C-H", "radicals_formed": "CC(C)(C)C(CO)NC(=O)c1c[c]ccc1 + [H]", "enthalpy_of_homolysis_kj_per_mol": 473}
{"bond": "C-H", "radicals_formed": "CC(C)(C)C(CO)NC(=O)c1cc[c]cc1 + [H]", "enthalpy_of_homolysis_kj_per_mol": 472}
{"bond": "C-H", "radicals_formed": "CC(C)(C)C(CO)NC(=O)c1[c]cccc1 + [H]", "enthalpy_of_homolysis_kj_per_mol": 463}
{"bond": "O-H", "radicals_formed": "CC(C)(C)C(C[O])NC(=O)c1ccccc1 + [H]", "enthalpy_of_homolysis_kj_per_mol": 436}
{"bond": "N-H", "radicals_formed": "CC(C)(C)C(CO)[N]C(=O)c1ccccc1 + [H]", "enthalpy_of_homolysis_kj_per_mol": 435}
{"bond": "C-H", "radicals_formed": "[CH2]C(C)(C)C(CO)NC(=O)c1ccccc1 + [H]", "enthalpy_of_homolysis_kj_per_mol": 425}
{"bond": "C-C", "radicals_formed": "CC(C)(C)C(CO)N[C]=O + [c]1ccccc1", "enthalpy_of_homolysis_kj_per_mol": 425}
{"bond": "C-N", "radicals_formed": "CC(C)(C)C([NH])CO + O=[C]c1ccccc1", "enthalpy_of_homolysis_kj_per_mol": 403}
{"bond": "C-N", "radicals_formed": "CC(C)(C)[CH]CO + [NH]C(=O)c1ccccc1", "enthalpy_of_homolysis_kj_per_mol": 402}
{"bond": "C-O", "radicals_formed": "[CH2]C(NC(=O)c1ccccc1)C(C)(C)C + [OH]", "enthalpy_of_homolysis_kj_per_mol": 395}
{"bond": "C-H", "radicals_formed": "CC(C)(C)C([CH]O)NC(=O)c1ccccc1 + [H]", "enthalpy_of_homolysis_kj_per_mol": 385}
{"bond": "C-H", "radicals_formed": "CC(C)(C)[C](CO)NC(=O)c1ccccc1 + [H]", "enthalpy_of_homolysis_kj_per_mol": 382}
{"bond": "C-C", "radicals_formed": "[CH3] + C[C](C)C(CO)NC(=O)c1ccccc1", "enthalpy_of_homolysis_kj_per_mol": 358}
{"bond": "C-C", "radicals_formed": "CC(C)(C)[CH]NC(=O)c1ccccc1 + [CH2]O", "enthalpy_of_homolysis_kj_per_mol": 336}
{"bond": "C-C", "radicals_formed": "C[C](C)C + O=C(N[CH]CO)c1ccccc1", "enthalpy_of_homolysis_kj_per_mol": 328}

## O=[N+]([O-])c1cccnc1CO

{"bond": "C-H", "radicals_formed": "O=[N+]([O-])c1[c]ccnc1CO + [H]", "enthalpy_of_homolysis_kj_per_mol": 482}
{"bond": "C-H", "radicals_formed": "O=[N+]([O-])c1c[c]cnc1CO + [H]", "enthalpy_of_homolysis_kj_per_mol": 481}
{"bond": "C-H", "radicals_formed": "O=[N+]([O-])c1cc[c]nc1CO + [H]", "enthalpy_of_homolysis_kj_per_mol": 455}
{"bond": "O-H", "radicals_formed": "[O]Cc1ncccc1[N+](=O)[O-] + [H]", "enthalpy_of_homolysis_kj_per_mol": 454}
{"bond": "C-C", "radicals_formed": "O=[N+]([O-])c1[c]nccc1 + [CH2]O", "enthalpy_of_homolysis_kj_per_mol": 409}
{"bond": "C-O", "radicals_formed": "[CH2]c1ncccc1[N+](=O)[O-] + [OH]", "enthalpy_of_homolysis_kj_per_mol": 356}
{"bond": "C-H", "radicals_formed": "O=[N+]([O-])c1cccnc1[CH]O + [H]", "enthalpy_of_homolysis_kj_per_mol": 325}
{"bond": "C-N", "radicals_formed": "O=[N+][O-] + OCc1[c]cccn1", "enthalpy_of_homolysis_kj_per_mol": 292}

## O=C(O)c1ccnc(-c2ccccc2)c1

{"bond": "C-H", "radicals_formed": "O=C(O)c1[c]cnc(-c2ccccc2)c1 + [H]", "enthalpy_of_homolysis_kj_per_mol": 481}
{"bond": "C-C", "radicals_formed": "O=C(O)c1c[c]ncc1 + [c]1ccccc1", "enthalpy_of_homolysis_kj_per_mol": 480}
{"bond": "C-H", "radicals_formed": "O=C(O)c1ccnc(-c2cc[c]cc2)c1 + [H]", "enthalpy_of_homolysis_kj_per_mol": 472}
{"bond": "C-H", "radicals_formed": "O=C(O)c1[c]c(-c2ccccc2)ncc1 + [H]", "enthalpy_of_homolysis_kj_per_mol": 472}
{"bond": "C-H", "radicals_formed": "O=C(O)c1ccnc(-c2c[c]ccc2)c1 + [H]", "enthalpy_of_homolysis_kj_per_mol": 471}
{"bond": "C-H", "radicals_formed": "O=C(O)c1ccnc(-c2[c]cccc2)c1 + [H]", "enthalpy_of_homolysis_kj_per_mol": 467}
{"bond": "C-O", "radicals_formed": "O=[C]c1ccnc(-c2ccccc2)c1 + [OH]", "enthalpy_of_homolysis_kj_per_mol": 461}
{"bond": "O-H", "radicals_formed": "[O]C(=O)c1ccnc(-c2ccccc2)c1 + [H]", "enthalpy_of_homolysis_kj_per_mol": 461}
{"bond": "C-H", "radicals_formed": "O=C(O)c1c[c]nc(-c2ccccc2)c1 + [H]", "enthalpy_of_homolysis_kj_per_mol": 449}
{"bond": "C-C", "radicals_formed": "O=[C]O + [c]1ccnc(-c2ccccc2)c1", "enthalpy_of_homolysis_kj_per_mol": 438}